Enthalpies of isomers, calculated (gas phase, 298.15 K)

C7H6F6N2O3S (±0.8 kcal/mol)

| isomer | relative enthalpy (kcal/mol) |
| --- | --- |
| C[C@@H](C(F)(F)F)S(=O)(=O)c1cnc(OC(F)(F)F)[nH]1 | 0.0 |
| CNS(=O)(=O)c1onc(C(F)(F)F)c1CC(F)(F)F | 32.6 |

C13H13N5O2 (±0.3 kcal/mol)

| isomer | relative enthalpy (kcal/mol) |
| --- | --- |
| Cc1cc(Oc2c(/C=C\O)[nH]c(C)c2N)nnc1C#N | 0.0 |
| Cc1cc(Oc2c(/C=C/O)[nH]c(C)c2N)nnc1C#N | 3.8 |